Conformers, calculated (isolated molecules, atoms numbered as in the SMILES, hydrogens last, ±0.1 kcal/mol)

C[C@]1(F)C[C@H]2CCCC[C@H]2C1

conformer: shape | energy above the lowest (kcal/mol)
1: C4 on C5 axial; C11 on C10 equatorial | 0.00
2: differs in other angles | 3.07
3: differs in other angles | 3.71

C[C@@]1(F)CC[C@@H](F)CC[C@H](Cl)[C@@H]1CSc1cccc2ncccc12

1: C10-C12-C13-S14 73°; C12-C13-S14-C15 62°; C13-S14-C15-C16 -107° | 0.00
2: C10-C12-C13-S14 76°; C12-C13-S14-C15 -168°; C13-S14-C15-C16 -9° | 2.75
3: C10-C12-C13-S14 145°; C12-C13-S14-C15 -60°; C13-S14-C15-C16 107° | 3.51
4: C10-C12-C13-S14 97°; C12-C13-S14-C15 65°; C13-S14-C15-C16 -104° | 3.75
5: C10-C12-C13-S14 68°; C12-C13-S14-C15 66°; C13-S14-C15-C16 77° | 3.95

C[C@@]1(F)CC[C@@H](F)CC[C@H](Cl)[C@H]1CSc1cccc2ncccc12

1: C10-C12-C13-S14 -103°; C12-C13-S14-C15 -60°; C13-S14-C15-C16 107° | 0.00
2: C10-C12-C13-S14 -72°; C12-C13-S14-C15 -56°; C13-S14-C15-C16 -42° | 0.56
3: C10-C12-C13-S14 55°; C12-C13-S14-C15 106°; C13-S14-C15-C16 45° | 2.93
4: C10-C12-C13-S14 -107°; C12-C13-S14-C15 -161°; C13-S14-C15-C16 -58° | 3.22
5: C10-C12-C13-S14 66°; C12-C13-S14-C15 -172°; C13-S14-C15-C16 -107° | 3.26